**Bond dissociation enthalpy by substituent (calculated, gas phase, 298.15 K, machine-learned potential, ±2 kJ/mol)**

substituent: molecule, product, bond dissociation enthalpy (kJ/mol)
H: COc1ccc(C(C)=C=O)cc1, COc1ccc([C]=C=O)cc1 + [CH3], 343
2-thienyl: COc1ccc(C(=C=O)Cc2cccs2)cc1, COc1ccc([C]=C=O)cc1 + [CH2]c1cccs1, 281
amino: COc1ccc(C(=C=O)CN)cc1, COc1ccc([C]=C=O)cc1 + [CH2]N, 314
dihydroxyboryl: COc1ccc(C(=C=O)CB(O)O)cc1, COc1ccc([C]=C=O)cc1 + [CH2]B(O)O, 329
isopropenyl: C=C(C)CC(=C=O)c1ccc(OC)cc1, [CH2]C(=C)C + COc1ccc([C]=C=O)cc1, 289
cyanomethyl: COc1ccc(C(=C=O)CCC#N)cc1, COc1ccc([C]=C=O)cc1 + [CH2]CC#N, 345
cyclobutyl: COc1ccc(C(=C=O)CC2CCC2)cc1, COc1ccc([C]=C=O)cc1 + [CH2]C1CCC1, 340

fluoro: CC(=O)Nc1ccc2c(F)c[nH]c2c1, CC(=O)Nc1[c]cc2c(F)c[nH]c2c1 + [H], 475
isopropyl: CC(=O)Nc1ccc2c(C(C)C)c[nH]c2c1, CC(=O)Nc1[c]cc2c(C(C)C)c[nH]c2c1 + [H], 474
formyl: CC(=O)Nc1ccc2c(C=O)c[nH]c2c1, CC(=O)Nc1[c]cc2c(C=O)c[nH]c2c1 + [H], 474
hydroxy: CC(=O)Nc1ccc2c(O)c[nH]c2c1, CC(=O)Nc1[c]cc2c(O)c[nH]c2c1 + [H], 475
hydroxymethyl: CC(=O)Nc1ccc2c(CO)c[nH]c2c1, CC(=O)Nc1[c]cc2c(CO)c[nH]c2c1 + [H], 474
carbamoyl: CC(=O)Nc1ccc2c(C(N)=O)c[nH]c2c1, CC(=O)Nc1[c]cc2c(C(N)=O)c[nH]c2c1 + [H], 473
nitro: CC(=O)Nc1ccc2c([N+](=O)[O-])c[nH]c2c1, CC(=O)Nc1[c]cc2c([N+](=O)[O-])c[nH]c2c1 + [H], 475
bromo: CC(=O)Nc1ccc2c(Br)c[nH]c2c1, CC(=O)Nc1[c]cc2c(Br)c[nH]c2c1 + [H], 475
dimethylamino: CC(=O)Nc1ccc2c(N(C)C)c[nH]c2c1, CC(=O)Nc1[c]cc2c(N(C)C)c[nH]c2c1 + [H], 474
carboxy: CC(=O)Nc1ccc2c(C(=O)O)c[nH]c2c1, CC(=O)Nc1[c]cc2c(C(=O)O)c[nH]c2c1 + [H], 474
acetamido: CC(=O)Nc1ccc2c(NC(C)=O)c[nH]c2c1, CC(=O)Nc1[c]cc2c(NC(C)=O)c[nH]c2c1 + [H], 475
ethyl: CCc1c[nH]c2cc(NC(C)=O)ccc12, CCc1c[nH]c2cc(NC(C)=O)[c]cc12 + [H], 474
methoxycarbonyl: COC(=O)c1c[nH]c2cc(NC(C)=O)ccc12, COC(=O)c1c[nH]c2cc(NC(C)=O)[c]cc12 + [H], 474
aminomethyl: CC(=O)Nc1ccc2c(CN)c[nH]c2c1, CC(=O)Nc1[c]cc2c(CN)c[nH]c2c1 + [H], 473
amino: CC(=O)Nc1ccc2c(N)c[nH]c2c1, CC(=O)Nc1[c]cc2c(N)c[nH]c2c1 + [H], 474
ethynyl: C#Cc1c[nH]c2cc(NC(C)=O)ccc12, C#Cc1c[nH]c2cc(NC(C)=O)[c]cc12 + [H], 474
tert-butyl: CC(=O)Nc1ccc2c(C(C)(C)C)c[nH]c2c1, CC(=O)Nc1[c]cc2c(C(C)(C)C)c[nH]c2c1 + [H], 473
trifluoromethyl: CC(=O)Nc1ccc2c(C(F)(F)F)c[nH]c2c1, CC(=O)Nc1[c]cc2c(C(F)(F)F)c[nH]c2c1 + [H], 475
vinyl: C=Cc1c[nH]c2cc(NC(C)=O)ccc12, C=Cc1c[nH]c2cc(NC(C)=O)[c]cc12 + [H], 474
cyclopropyl: CC(=O)Nc1ccc2c(C3CC3)c[nH]c2c1, CC(=O)Nc1[c]cc2c(C3CC3)c[nH]c2c1 + [H], 474
chloro: CC(=O)Nc1ccc2c(Cl)c[nH]c2c1, CC(=O)Nc1[c]cc2c(Cl)c[nH]c2c1 + [H], 475
mercapto: CC(=O)Nc1ccc2c(S)c[nH]c2c1, CC(=O)Nc1[c]cc2c(S)c[nH]c2c1 + [H], 474
acetyl: CC(=O)Nc1ccc2c(C(C)=O)c[nH]c2c1, CC(=O)Nc1[c]cc2c(C(C)=O)c[nH]c2c1 + [H], 473
methoxy: COc1c[nH]c2cc(NC(C)=O)ccc12, COc1c[nH]c2cc(NC(C)=O)[c]cc12 + [H], 475
methyl: CC(=O)Nc1ccc2c(C)c[nH]c2c1, CC(=O)Nc1[c]cc2c(C)c[nH]c2c1 + [H], 474
methylthio: CSc1c[nH]c2cc(NC(C)=O)ccc12, CSc1c[nH]c2cc(NC(C)=O)[c]cc12 + [H], 474
methylsulfonyl: CC(=O)Nc1ccc2c(S(C)(=O)=O)c[nH]c2c1, CC(=O)Nc1[c]cc2c(S(C)(=O)=O)c[nH]c2c1 + [H], 475
H: CC(=O)Nc1ccc2cc[nH]c2c1, CC(=O)Nc1[c]cc2cc[nH]c2c1 + [H], 474
acetoxy: CC(=O)Nc1ccc2c(OC(C)=O)c[nH]c2c1, CC(=O)Nc1[c]cc2c(OC(C)=O)c[nH]c2c1 + [H], 475
cyano: CC(=O)Nc1ccc2c(C#N)c[nH]c2c1, CC(=O)Nc1[c]cc2c(C#N)c[nH]c2c1 + [H], 475

formyl: CC(CC=O)CC(C)(C)C, CC([CH]C=O)CC(C)(C)C + [H], 373
H: CC(C)CC(C)(C)C, [CH2]C(C)CC(C)(C)C + [H], 423
ethynyl: C#CCC(C)CC(C)(C)C, C#C[CH]C(C)CC(C)(C)C + [H], 372
trifluoromethyl: CC(CC(C)(C)C)CC(F)(F)F, CC([CH]C(F)(F)F)CC(C)(C)C + [H], 418
amino: CC(CN)CC(C)(C)C, CC([CH]N)CC(C)(C)C + [H], 385
acetamido: CC(=O)NCC(C)CC(C)(C)C, CC(=O)N[CH]C(C)CC(C)(C)C + [H], 397
isopropyl: CC(C)CC(C)CC(C)(C)C, CC(C)[CH]C(C)CC(C)(C)C + [H], 410
chloro: CC(CCl)CC(C)(C)C, CC([CH]Cl)CC(C)(C)C + [H], 406
methyl: CCC(C)CC(C)(C)C, C[CH]C(C)CC(C)(C)C + [H], 413
cyano: CC(CC#N)CC(C)(C)C, CC([CH]C#N)CC(C)(C)C + [H], 387
acetyl: CC(=O)CC(C)CC(C)(C)C, CC(=O)[CH]C(C)CC(C)(C)C + [H], 379
bromo: CC(CBr)CC(C)(C)C, CC([CH]Br)CC(C)(C)C + [H], 411
cyclopropyl: CC(CC1CC1)CC(C)(C)C, CC([CH]C1CC1)CC(C)(C)C + [H], 403
benzyl: CC(CCc1ccccc1)CC(C)(C)C, CC([CH]Cc1ccccc1)CC(C)(C)C + [H], 408
carbamoyl: CC(CC(N)=O)CC(C)(C)C, CC([CH]C(N)=O)CC(C)(C)C + [H], 390
methoxycarbonyl: COC(=O)CC(C)CC(C)(C)C, COC(=O)[CH]C(C)CC(C)(C)C + [H], 389
hydroxymethyl: CC(CCO)CC(C)(C)C, CC([CH]CO)CC(C)(C)C + [H], 416
tert-butyl: CC(CC(C)(C)C)CC(C)(C)C, CC([CH]C(C)(C)C)CC(C)(C)C + [H], 404
vinyl: C=CCC(C)CC(C)(C)C, C=C[CH]C(C)CC(C)(C)C + [H], 355
methylsulfonyl: CC(CC(C)(C)C)CS(C)(=O)=O, CC([CH]S(C)(=O)=O)CC(C)(C)C + [H], 412
dimethylamino: CC(CN(C)C)CC(C)(C)C, CC([CH]N(C)C)CC(C)(C)C + [H], 389
mercapto: CC(CS)CC(C)(C)C, CC([CH]S)CC(C)(C)C + [H], 391
methylthio: CSCC(C)CC(C)(C)C, CS[CH]C(C)CC(C)(C)C + [H], 387
nitro: CC(C[N+](=O)[O-])CC(C)(C)C, CC([CH][N+](=O)[O-])CC(C)(C)C + [H], 402
fluoro: CC(CF)CC(C)(C)C, CC([CH]F)CC(C)(C)C + [H], 417
hydroxy: CC(CO)CC(C)(C)C, CC([CH]O)CC(C)(C)C + [H], 398
ethyl: CCCC(C)CC(C)(C)C, CC[CH]C(C)CC(C)(C)C + [H], 410
methoxy: COCC(C)CC(C)(C)C, CO[CH]C(C)CC(C)(C)C + [H], 399
carboxy: CC(CC(=O)O)CC(C)(C)C, CC([CH]C(=O)O)CC(C)(C)C + [H], 388
aminomethyl: CC(CCN)CC(C)(C)C, CC([CH]CN)CC(C)(C)C + [H], 415
acetoxy: CC(=O)OCC(C)CC(C)(C)C, CC(=O)O[CH]C(C)CC(C)(C)C + [H], 411
phenyl: CC(Cc1ccccc1)CC(C)(C)C, CC([CH]c1ccccc1)CC(C)(C)C + [H], 365